Geometry (computed, gas phase, Å, at the energy minimum)

23
C7H10N2O4
O -1.27 2.96 2.35
C -0.92 0.18 -0.59
C 0.76 -0.90 0.88
O -1.00 1.43 3.87
H -1.15 0.54 -1.59
H 0.79 -2.08 -3.59
H 2.03 -0.98 -2.94
C 0.97 -1.23 -2.93
H -0.39 2.17 0.07
H 1.79 -1.23 1.01
H -2.06 1.71 0.41
C 0.48 -0.43 -0.54
H 1.20 0.34 -0.83
C -1.04 1.34 0.37
H -1.65 -0.60 -0.34
H 0.43 -0.36 -3.29
N -0.68 0.89 1.72
N -1.00 1.84 2.74
H 0.11 -1.75 1.10
C 0.57 -1.58 -1.52
C 0.51 0.15 1.94
O 0.30 -2.71 -1.19
O 1.23 0.32 2.89

Structure: CC(=O)[C@H]1CCN([N+](=O)[O-])C(=O)C1